Electron affinities of radicals (computed, isolated molecules, 298.15 K, machine-learned potential, ±0.5 kcal/mol)

radical           anion              electron affinity (kcal/mol)
COC1COC(C[NH])C1  COC1COC(C[NH-])C1  22.9
COC1COC(C[O])C1   COC1COC(C[O-])C1   49.9